Enthalpies of homolysis (calculated, isolated molecules, 298.15 K, from a machine-learned potential, ±2 kJ/mol):

N#Cc1ccc(NC(N)=S)cc1

bond: radicals formed | enthalpy of homolysis (kJ/mol)
- C-C: [C]#N + NC(=S)Nc1cc[c]cc1 | 558
- C-N: N#Cc1cc[c]cc1 + [NH]C(N)=S | 393
- C-N: N#Cc1ccc([NH])cc1 + N[C]=S | 325
- C-N: N#Cc1ccc(N[C]=S)cc1 + amino radical, [NH2] | 383
- C-H: N#Cc1[c]cc(NC(N)=S)cc1 + hydrogen atom, [H] | 479
- C-H: N#Cc1c[c]c(NC(N)=S)cc1 + hydrogen atom, [H] | 458
- N-H: N#Cc1ccc([N]C(N)=S)cc1 + hydrogen atom, [H] | 378
- N-H: N#Cc1ccc(NC([NH])=S)cc1 + hydrogen atom, [H] | 400

[O-][N+]#CCc1ccccc1

- C-C: [C]#[N+][O-] + benzyl radical, [CH2]c1ccccc1 | 348
- C-C: [CH2]C#[N+][O-] + phenyl radical, [c]1ccccc1 | 370
- C-H: [O-][N+]#C[CH]c1ccccc1 + hydrogen atom, [H] | 326
- C-H: [O-][N+]#CCc1[c]cccc1 + hydrogen atom, [H] | 471
- C-H: [O-][N+]#CCc1c[c]ccc1 + hydrogen atom, [H] | 472
- C-H: [O-][N+]#CCc1cc[c]cc1 + hydrogen atom, [H] | 474

CC(F)CCC1CC1

- C-C: methyl radical, [CH3] + F[CH]CCC1CC1 | 387
- C-F: C[CH]CCC1CC1 + fluorine atom, [F] | 483
- C-C: C[CH]F + [CH2]CC1CC1 | 382
- C-C: [CH2]C(C)F + [CH2]C1CC1 | 367
- C-C: [CH2]CC(C)F + [CH]1CC1 | 412
- C-H: [CH2]C(F)CCC1CC1 + hydrogen atom, [H] | 431
- C-H: C[C](F)CCC1CC1 + hydrogen atom, [H] | 411
- C-H: CC(F)[CH]CC1CC1 + hydrogen atom, [H] | 419
- C-H: CC(F)C[CH]C1CC1 + hydrogen atom, [H] | 408
- C-H: CC(F)CC[C]1CC1 + hydrogen atom, [H] | 444
- C-H: CC(F)CCC1[CH]C1 + hydrogen atom, [H] | 455

COC(CN)=NCC#N

- C-O: methyl radical, [CH3] + N#CCN=C([O])CN | 308
- C-O: methoxy radical, C[O] + N#CCN=[C]CN | 405
- C-C: CO[C]=NCC#N + [CH2]N | 368
- C-N: [CH2]C(=NCC#N)OC + amino radical, [NH2] | 331
- C-N: COC(=[N])CN + [CH2]C#N | 295
- C-C: [CH2]N=C(CN)OC + [C]#N | 453
- C-H: [CH2]OC(CN)=NCC#N + hydrogen atom, [H] | 418
- C-H: COC([CH]N)=NCC#N + hydrogen atom, [H] | 334
- N-H: COC(C[NH])=NCC#N + hydrogen atom, [H] | 421
- C-H: COC(CN)=N[CH]C#N + hydrogen atom, [H] | 348